# Computed conformers (isolated molecules, atoms numbered as in the SMILES, hydrogens last, ±0.4 kJ/mol)

## CC(=O)Nc1c[nH]c(O)n1

conformer: shape, relative energy (kJ/mol)
1: C1-C2-N4-C5 -179°; C2-N4-C5-C6 -1°; N7-C8-O9-H17 -180°, 0.00
2: C1-C2-N4-C5 1°; C2-N4-C5-C6 0°; N7-C8-O9-H17 180°, 16.89
3: C1-C2-N4-C5 0°; C2-N4-C5-C6 -180°; N7-C8-O9-H17 -180°, 23.11
4: C1-C2-N4-C5 179°; C2-N4-C5-C6 0°; N7-C8-O9-H17 1°, 24.32

## O=C(O)CC(=O)c1cccc(O)c1

1: O1-C2-O3-H14 180°; O1-C2-C4-C5 -179°; C2-C4-C5-O6 -1°; C4-C5-C7-C8 0°; C10-C11-O12-H20 180°; hydrogen bond O3-H···O6 1.71 Å, 0.00
2: O1-C2-O3-H14 0°; O1-C2-C4-C5 130°; C2-C4-C5-O6 117°; C4-C5-C7-C8 -5°; C10-C11-O12-H20 -180°, 2.00
3: O1-C2-O3-H14 -4°; O1-C2-C4-C5 97°; C2-C4-C5-O6 0°; C4-C5-C7-C8 -1°; C10-C11-O12-H20 180°, 2.73
4: O1-C2-O3-H14 -180°; O1-C2-C4-C5 180°; C2-C4-C5-O6 0°; C4-C5-C7-C8 -180°; C10-C11-O12-H20 -1°; hydrogen bond O3-H···O6 1.71 Å, 2.74
5: O1-C2-O3-H14 -180°; O1-C2-C4-C5 180°; C2-C4-C5-O6 0°; C4-C5-C7-C8 -180°; C10-C11-O12-H20 -179°; hydrogen bond O3-H···O6 1.71 Å, 3.55

## C=CCS/C=C/SC

1: C1-C2-C3-S4 -115°; C2-C3-S4-C5 65°; C3-S4-C5-C6 143°; C5-C6-S7-C8 144°, 0.00
2: C1-C2-C3-S4 -115°; C2-C3-S4-C5 65°; C3-S4-C5-C6 -142°; C5-C6-S7-C8 -143°, 1.10
3: C1-C2-C3-S4 -2°; C2-C3-S4-C5 -71°; C3-S4-C5-C6 151°; C5-C6-S7-C8 140°, 5.59
4: C1-C2-C3-S4 119°; C2-C3-S4-C5 73°; C3-S4-C5-C6 -128°; C5-C6-S7-C8 164°, 8.02

## COCc1ccc(OC(C)=O)o1

1: C1-O2-C3-C4 66°; O2-C3-C4-C5 -109°; C6-C7-O8-C9 3°; C7-O8-C9-C10 -180°, 0.00
2: C1-O2-C3-C4 -64°; O2-C3-C4-C5 -84°; C6-C7-O8-C9 3°; C7-O8-C9-C10 -179°, 1.83
3: C1-O2-C3-C4 65°; O2-C3-C4-C5 85°; C6-C7-O8-C9 3°; C7-O8-C9-C10 -179°, 1.83
4: C1-O2-C3-C4 -180°; O2-C3-C4-C5 0°; C6-C7-O8-C9 1°; C7-O8-C9-C10 -180°, 5.74

## O=Cc1cccc2ccc(F)cc12

1: O1-C2-C3-C4 180°, 0.00
2: O1-C2-C3-C4 1°, 8.52

## CCO[C@H]1CNCC[C@@]1(N)NN

1: C1-C2-O3-C4 86°; C2-O3-C4-C5 89°; C8-C9-N10-H26 177°; C8-C9-N11-N12 -56°; C9-N11-N12-H29 92°; O3 on C4 axial; N10 on C9 axial; N11 on C9 equatorial, 0.00
2: C1-C2-O3-C4 84°; C2-O3-C4-C5 90°; C8-C9-N10-H26 63°; C8-C9-N11-N12 -72°; C9-N11-N12-H29 148°; O3 on C4 equatorial; N10 on C9 equatorial; N11 on C9 axial, 1.48
3: C1-C2-O3-C4 -79°; C2-O3-C4-C5 136°; C8-C9-N10-H26 -56°; C8-C9-N11-N12 -73°; C9-N11-N12-H29 148°; O3 on C4 equatorial; N10 on C9 equatorial; N11 on C9 axial; hydrogen bond N11-H···O3 2.21 Å, 9.21
4: C1-C2-O3-C4 83°; C2-O3-C4-C5 90°; C8-C9-N10-H26 -177°; C8-C9-N11-N12 54°; C9-N11-N12-H29 -89°; O3 on C4 axial; N10 on C9 axial; N11 on C9 equatorial; hydrogen bond N12-H···O3 2.08 Å, 10.36
5: C1-C2-O3-C4 179°; C2-O3-C4-C5 87°; C8-C9-N10-H26 51°; C8-C9-N11-N12 -175°; C9-N11-N12-H29 -90°; O3 on C4 axial; N10 on C9 axial; N11 on C9 equatorial, 12.13